Enthalpies of homolysis of trimethylphosphine oxide (CP(C)(C)=O), calculated (isolated molecules, 298.15 K, machine-learned potential, ±0.4 kcal/mol):

| bond | radicals formed | enthalpy of homolysis (kcal/mol) |
| --- | --- | --- |
| C-P | methyl radical ([CH3]) + C[P](C)=O | 86.6 |
| C-H | [CH2]P(C)(C)=O + hydrogen atom ([H]) | 103.0 |